# Conformers, computed (gas phase, atoms numbered as in the SMILES, hydrogens last, machine-learned potential, ±0.4 kJ/mol)

## CS[C@](O)(C#N)C[C@@H]1CO1

conformer: shape | relative energy (kJ/mol)
- 1: C1-S2-C3-O4 58°; S2-C3-O4-H14 156°; S2-C3-C7-C8 173°; C3-C7-C8-C9 128°; hydrogen bond O4-H···O10 1.94 Å | 0.0
- 2: C1-S2-C3-O4 63°; S2-C3-O4-H14 49°; S2-C3-C7-C8 179°; C3-C7-C8-C9 -95° | 7.3
- 3: C1-S2-C3-O4 167°; S2-C3-O4-H14 152°; S2-C3-C7-C8 179°; C3-C7-C8-C9 130°; hydrogen bond O4-H···O10 1.94 Å | 8.3
- 4: C1-S2-C3-O4 61°; S2-C3-O4-H14 54°; S2-C3-C7-C8 62°; C3-C7-C8-C9 -99° | 9.0
- 5: C1-S2-C3-O4 63°; S2-C3-O4-H14 55°; S2-C3-C7-C8 -61°; C3-C7-C8-C9 -89° | 11.2

## CS[C@](O)(C#N)CN

- 1: C1-S2-C3-O4 55°; S2-C3-O4-H12 84°; S2-C3-C7-N8 -76°; C3-C7-N8-H15 -158°; hydrogen bond O4-H···N8 2.05 Å | 0.0
- 2: C1-S2-C3-O4 62°; S2-C3-O4-H12 156°; S2-C3-C7-N8 -171°; C3-C7-N8-H15 -84°; hydrogen bond O4-H···N8 2.10 Å | 2.2
- 3: C1-S2-C3-O4 169°; S2-C3-O4-H12 88°; S2-C3-C7-N8 -70°; C3-C7-N8-H15 79°; hydrogen bond O4-H···N8 2.04 Å | 7.6
- 4: C1-S2-C3-O4 64°; S2-C3-O4-H12 45°; S2-C3-C7-N8 -180°; C3-C7-N8-H15 51° | 9.1

## CS[C@](O)(C#N)C[N+](=O)[O-]

- 1: C1-S2-C3-O4 57°; S2-C3-O4-H14 74°; S2-C3-C7-N8 -60°; C3-C7-N8-O9 -49°; hydrogen bond O4-H···O9 1.96 Å | 0.0
- 2: C1-S2-C3-O4 61°; S2-C3-O4-H14 175°; S2-C3-C7-N8 176°; C3-C7-N8-O9 23°; hydrogen bond O4-H···O9 2.01 Å | 1.6
- 3: C1-S2-C3-O4 165°; S2-C3-O4-H14 168°; S2-C3-C7-N8 177°; C3-C7-N8-O9 38°; hydrogen bond O4-H···O9 1.98 Å | 7.8
- 4: C1-S2-C3-O4 -53°; S2-C3-O4-H14 173°; S2-C3-C7-N8 175°; C3-C7-N8-O9 -150°; hydrogen bond O4-H···O10 1.94 Å | 8.9
- 5: C1-S2-C3-O4 -61°; S2-C3-O4-H14 -56°; S2-C3-C7-N8 49°; C3-C7-N8-O9 -110° | 12.0

## CS[C@](O)(C#N)C[SiH3]

- 1: C1-S2-C3-O4 63°; S2-C3-O4-H12 51°; S2-C3-C7-Si8 -168° | 0.0
- 2: C1-S2-C3-O4 60°; S2-C3-O4-H12 59°; S2-C3-C7-Si8 -58° | 0.6
- 3: C1-S2-C3-O4 61°; S2-C3-O4-H12 57°; S2-C3-C7-Si8 57° | 0.7
- 4: C1-S2-C3-O4 -65°; S2-C3-O4-H12 -54°; S2-C3-C7-Si8 50° | 1.3
- 5: C1-S2-C3-O4 -63°; S2-C3-O4-H12 -52°; S2-C3-C7-Si8 -173° | 4.0

## CSC[C@](O)(C#N)B(O)O

- 1: C1-S2-C3-C4 87°; S2-C3-C4-O5 50°; C3-C4-O5-H16 -47°; C3-C4-B8-O9 -118°; C4-B8-O9-H17 -2°; hydrogen bond O9-H···O5 2.13 Å | 0.0
- 2: C1-S2-C3-C4 85°; S2-C3-C4-O5 49°; C3-C4-O5-H16 -44°; C3-C4-B8-O9 -96°; C4-B8-O9-H17 -8°; hydrogen bond O9-H···O5 2.18 Å | 9.4
- 3: C1-S2-C3-C4 83°; S2-C3-C4-O5 49°; C3-C4-O5-H16 -43°; C3-C4-B8-O9 -43°; C4-B8-O9-H17 -177° | 12.3